Conformers (computed, gas phase, atoms numbered as in the SMILES, hydrogens last, ±0.1 kcal/mol):

C=CC/C=C\OCC(=C)C=O

conformer	shape	relative energy (kcal/mol)
1	C1-C2-C3-C4 7°; C2-C3-C4-C5 -112°; C4-C5-O6-C7 160°; C5-O6-C7-C8 -80°; O6-C7-C8-C9 -4°	0.00
2	C1-C2-C3-C4 120°; C2-C3-C4-C5 -109°; C4-C5-O6-C7 160°; C5-O6-C7-C8 -81°; O6-C7-C8-C9 -2°	0.34
3	C1-C2-C3-C4 -119°; C2-C3-C4-C5 -111°; C4-C5-O6-C7 -166°; C5-O6-C7-C8 -177°; O6-C7-C8-C9 0°	0.81
4	C1-C2-C3-C4 -118°; C2-C3-C4-C5 -113°; C4-C5-O6-C7 172°; C5-O6-C7-C8 178°; O6-C7-C8-C9 -1°	0.86
5	C1-C2-C3-C4 -10°; C2-C3-C4-C5 117°; C4-C5-O6-C7 -180°; C5-O6-C7-C8 179°; O6-C7-C8-C9 -1°	0.95

CS(=O)(=O)[C@H](O)[C@H](O)CCCO

conformer	shape	relative energy (kcal/mol)
1	C1-S2-C5-O6 -70°; S2-C5-O6-H17 -50°; S2-C5-C7-O8 -69°; C5-C7-O8-H19 57°; C5-C7-C9-C10 -163°; hydrogen bond O6-H···O4 2.27 Å; hydrogen bond O8-H···O3 1.93 Å; hydrogen bond O12-H···O8 1.88 Å	0.00
2	C1-S2-C5-O6 -70°; S2-C5-O6-H17 -50°; S2-C5-C7-O8 -72°; C5-C7-O8-H19 59°; C5-C7-C9-C10 51°; hydrogen bond O6-H···O4 2.29 Å; hydrogen bond O8-H···O3 1.99 Å; hydrogen bond O12-H···O8 2.06 Å	0.11
3	C1-S2-C5-O6 -41°; S2-C5-O6-H17 -92°; S2-C5-C7-O8 74°; C5-C7-O8-H19 -68°; C5-C7-C9-C10 -58°; hydrogen bond O6-H···O8 2.05 Å; hydrogen bond O8-H···O4 2.07 Å	0.72
4	C1-S2-C5-O6 -41°; S2-C5-O6-H17 -91°; S2-C5-C7-O8 75°; C5-C7-O8-H19 -66°; C5-C7-C9-C10 -168°; hydrogen bond O6-H···O8 2.07 Å; hydrogen bond O8-H···O4 2.04 Å	0.81
5	C1-S2-C5-O6 60°; S2-C5-O6-H17 58°; S2-C5-C7-O8 -64°; C5-C7-O8-H19 45°; C5-C7-C9-C10 50°; hydrogen bond O8-H···O4 1.97 Å; hydrogen bond O12-H···O8 2.06 Å	0.81

CS(=O)(=O)[C@H](O)[C@@H](O)CCCO

conformer	shape	relative energy (kcal/mol)
1	C1-S2-C5-O6 -47°; S2-C5-O6-H17 -90°; S2-C5-C7-O8 78°; C5-C7-O8-H19 -66°; C5-C7-C9-C10 -175°; hydrogen bond O6-H···O8 2.07 Å; hydrogen bond O8-H···O4 2.05 Å	0.00
2	C1-S2-C5-O6 -41°; S2-C5-O6-H17 -148°; S2-C5-C7-O8 168°; C5-C7-O8-H19 73°; C5-C7-C9-C10 -51°; hydrogen bond O6-H···O8 2.07 Å; hydrogen bond O8-H···O12 1.80 Å	1.96
3	C1-S2-C5-O6 -76°; S2-C5-O6-H17 -47°; S2-C5-C7-O8 -72°; C5-C7-O8-H19 62°; C5-C7-C9-C10 160°; hydrogen bond O6-H···O3 2.28 Å; hydrogen bond O8-H···O4 2.00 Å; hydrogen bond O12-H···O8 1.87 Å	2.05
4	C1-S2-C5-O6 61°; S2-C5-O6-H17 52°; S2-C5-C7-O8 64°; C5-C7-O8-H19 -162°; C5-C7-C9-C10 -172°; hydrogen bond O8-H···O12 1.96 Å	2.67
5	C1-S2-C5-O6 65°; S2-C5-O6-H17 49°; S2-C5-C7-O8 68°; C5-C7-O8-H19 59°; C5-C7-C9-C10 58°	3.65

N#C[C@H]1C[C@]2(CN)S[C@H](NN)N[C@H]2[C@@H](C(=O)NC2CCC2)N1

conformer	shape	relative energy (kcal/mol)
1	C4-C5-C6-N7 -65°; C5-C6-N7-H28 173°; S8-C9-N10-N11 -173°; C9-N10-N11-H32 31°; C13-C14-C15-O16 -51°; hydrogen bond N12-H···O16 2.07 Å; hydrogen bond N17-H···N22 2.12 Å	0.00
2	C4-C5-C6-N7 -66°; C5-C6-N7-H28 172°; S8-C9-N10-N11 66°; C9-N10-N11-H32 34°; C13-C14-C15-O16 -50°; hydrogen bond N12-H···O16 2.12 Å; hydrogen bond N17-H···N22 2.13 Å	1.67
3	C4-C5-C6-N7 175°; C5-C6-N7-H28 73°; S8-C9-N10-N11 176°; C9-N10-N11-H32 -165°; C13-C14-C15-O16 -64°; hydrogen bond N12-H···O16 2.27 Å	2.23
4	C4-C5-C6-N7 -60°; C5-C6-N7-H28 -85°; S8-C9-N10-N11 -58°; C9-N10-N11-H32 79°; C13-C14-C15-O16 141°; C2 on C3 axial; C6 on C5 axial; S8 on C5 equatorial; N12 on C13 equatorial; C15 on C14 axial; hydrogen bond N17-H···N12 2.01 Å	5.59
5	C4-C5-C6-N7 -177°; C5-C6-N7-H28 179°; S8-C9-N10-N11 59°; C9-N10-N11-H32 78°; C13-C14-C15-O16 -71°; hydrogen bond N7-H···N12 2.29 Å	6.73

N#C[C@H]1C[C@]2(CN)S[C@H](NN)N[C@@H]2[C@@H](C(=O)NC2CCC2)N1

conformer	shape	relative energy (kcal/mol)
1	C4-C5-C6-N7 -175°; C5-C6-N7-H28 -169°; S8-C9-N10-N11 165°; C9-N10-N11-H32 -33°; C13-C14-C15-O16 148°; C2 on C3 equatorial; C6 on C5 equatorial; S8 on C5 axial; N12 on C13 equatorial; C15 on C14 equatorial; hydrogen bond N12-H···N7 2.17 Å; hydrogen bond N17-H···N12 1.99 Å	0.00
2	C4-C5-C6-N7 179°; C5-C6-N7-H28 -170°; S8-C9-N10-N11 175°; C9-N10-N11-H32 86°; C13-C14-C15-O16 -95°	3.10
3	C4-C5-C6-N7 -60°; C5-C6-N7-H28 65°; S8-C9-N10-N11 52°; C9-N10-N11-H32 -40°; C13-C14-C15-O16 145°; C2 on C3 equatorial; C6 on C5 equatorial; S8 on C5 axial; N12 on C13 equatorial; C15 on C14 equatorial; hydrogen bond N17-H···N12 2.02 Å	3.25
4	C4-C5-C6-N7 -177°; C5-C6-N7-H28 -172°; S8-C9-N10-N11 175°; C9-N10-N11-H32 74°; C13-C14-C15-O16 -91°; C2 on C3 equatorial; C6 on C5 equatorial; S8 on C5 axial; N12 on C13 equatorial; C15 on C14 equatorial; hydrogen bond N12-H···N7 2.25 Å	3.66
5	C4-C5-C6-N7 65°; C5-C6-N7-H28 96°; S8-C9-N10-N11 72°; C9-N10-N11-H32 -83°; C13-C14-C15-O16 -32°; C2 on C3 equatorial; C6 on C5 equatorial; S8 on C5 axial; N12 on C13 equatorial; C15 on C14 equatorial; hydrogen bond N12-H···O16 2.11 Å	4.09

N#C[C@H]1C[C@]2(CN)S[C@@H](NN)N[C@H]2[C@H](C(=O)NC2CCC2)N1

conformer	shape	relative energy (kcal/mol)
1	C4-C5-C6-N7 174°; C5-C6-N7-H28 70°; S8-C9-N10-N11 -161°; C9-N10-N11-H32 35°; C13-C14-C15-O16 -135°; hydrogen bond N12-H···N7 2.08 Å; hydrogen bond N17-H···N12 2.10 Å; hydrogen bond N22-H···O16 2.16 Å	0.00
2	C4-C5-C6-N7 174°; C5-C6-N7-H28 69°; S8-C9-N10-N11 -67°; C9-N10-N11-H32 -34°; C13-C14-C15-O16 -135°; hydrogen bond N12-H···N7 2.06 Å; hydrogen bond N17-H···N12 2.11 Å; hydrogen bond N22-H···O16 2.16 Å	0.29
3	C4-C5-C6-N7 -62°; C5-C6-N7-H28 -77°; S8-C9-N10-N11 51°; C9-N10-N11-H32 -38°; C13-C14-C15-O16 -80°; C2 on C3 axial; C6 on C5 axial; S8 on C5 equatorial; N12 on C13 equatorial; C15 on C14 equatorial	1.73
4	C4-C5-C6-N7 -60°; C5-C6-N7-H28 165°; S8-C9-N10-N11 172°; C9-N10-N11-H32 81°; C13-C14-C15-O16 21°; C2 on C3 axial; C6 on C5 axial; S8 on C5 equatorial; N12 on C13 equatorial; C15 on C14 equatorial; hydrogen bond N12-H···O16 2.12 Å	2.28
5	C4-C5-C6-N7 -59°; C5-C6-N7-H28 -80°; S8-C9-N10-N11 -77°; C9-N10-N11-H32 -34°; C13-C14-C15-O16 18°; C2 on C3 axial; C6 on C5 axial; S8 on C5 equatorial; N12 on C13 equatorial; C15 on C14 equatorial; hydrogen bond N12-H···O16 2.17 Å	4.66